Tautomeric equilibria, computed (gas phase, 298.15 K, from a machine-learned potential, ±0.5 kcal/mol):

{"tautomer_a": "COC(O)=C(O)C(=O)OCCO", "tautomer_b": "COC(=O)C(O)C(=O)OCCO", "delta_h_a_to_b_kcal_per_mol": -19.5, "delta_g_a_to_b_kcal_per_mol": -18.6}
{"tautomer_a": "COC(=O)C(=O)C(O)OCCO", "tautomer_b": "COC(=O)C(O)C(=O)OCCO", "delta_h_a_to_b_kcal_per_mol": -19.7, "delta_g_a_to_b_kcal_per_mol": -18.5}
{"tautomer_a": "COC(O)C(=O)C(=O)OCCO", "tautomer_b": "COC(=O)C(O)C(=O)OCCO", "delta_h_a_to_b_kcal_per_mol": -20.1, "delta_g_a_to_b_kcal_per_mol": -18.8}
{"tautomer_a": "COC(=O)C(O)=C(O)OCCO", "tautomer_b": "COC(=O)C(O)C(=O)OCCO", "delta_h_a_to_b_kcal_per_mol": -14.9, "delta_g_a_to_b_kcal_per_mol": -14.4}
{"tautomer_a": "COC=C(O)C(=O)S(C)(=O)=O", "tautomer_b": "COCC(=O)C(=O)S(C)(=O)=O", "delta_h_a_to_b_kcal_per_mol": 5.7, "delta_g_a_to_b_kcal_per_mol": 5.6}